Geometry (computed, isolated molecules, Å, at the energy minimum):

31
C12H9N7O2S
N -0.5811 -3.5520 -0.0663
H -2.0740 -0.8410 -1.7793
C -1.3363 1.8228 -0.1248
C 2.1222 1.3751 -1.4099
H -0.1984 -3.5967 2.6232
H -1.6123 0.4407 3.1190
H -0.0456 3.9289 -1.3628
H 1.4712 -2.6295 -0.1228
C -1.6494 -1.5466 -1.0840
O -1.7067 2.9505 -0.3703
C -0.6193 -2.6879 2.2201
N 3.1209 2.0416 -2.0088
N -0.1088 1.3040 -0.4937
H -2.9280 1.3987 0.9841
C 2.4756 -0.0146 -1.1248
O 2.2045 -2.0815 -0.4329
H -0.7602 -1.6733 4.0766
N 1.6420 -0.8283 -0.5944
N -2.1496 0.9297 0.5506
N 2.9922 3.3017 -2.3528
C 0.8393 3.3380 -1.5225
C -1.4572 -1.4022 0.2831
S -1.0655 -3.0533 -1.5398
C -0.8671 -2.5862 0.8243
N 1.8617 3.9492 -2.1161
C 0.9021 2.0013 -1.1236
C -1.6951 -0.2805 1.1291
H 0.1227 0.3433 -0.2594
H 3.4782 -0.3263 -1.3993
C -1.4449 -0.4057 2.4671
C -0.9331 -1.6199 3.0114

Structure: O=C(Nc1cnnnc1/C=N/O)Nc1cccc2nscc12